# Geometry and vibrations, computed (gas phase, Å, at the energy minimum)

## CS(=O)(=O)c1cccc(C(=O)NCCO)c1, C10H13NO4S

29
C10H13NO4S
H 3.962 0.454 1.256
C 3.528 1.242 1.876
C -2.023 0.480 -2.623
H -3.175 -3.335 1.518
O 1.413 2.539 -1.435
H -3.110 -1.376 -2.406
S -1.822 -2.780 -0.276
H -2.458 -1.711 1.728
H 3.215 2.554 0.200
C 2.654 2.135 1.032
H -3.842 -1.947 0.610
H 2.280 2.961 1.641
C 1.008 1.643 -0.711
H 3.190 0.033 3.377
C -0.414 -0.464 -0.549
C -1.491 -1.211 -1.014
C -2.301 -0.755 -2.048
C -2.944 -2.389 1.033
O -0.607 -3.250 0.322
N 1.559 1.362 0.492
H -0.707 2.190 -2.611
H 1.102 0.728 1.124
C -0.144 0.774 -1.126
H 0.217 -0.893 0.218
O -2.530 -3.581 -1.230
C -0.951 1.237 -2.166
H -2.634 0.845 -3.435
H 4.333 1.830 2.321
O 2.690 0.682 2.882

Vibrational wavenumbers, cm⁻¹: 17, 31, 46, 55, 83, 110, 125, 170, 207, 226, 254, 265, 277, 301, 305, 320, 361, 412, 422, 449, 495, 527, 532, 544, 568, 666, 696, 744, 756, 793, 835, 852, 920, 932, 941, 967, 975, 978, 1014, 1017, 1087, 1102, 1107, 1118, 1131, 1175, 1182, 1201, 1219, 1268, 1292, 1310, 1325, 1343, 1352, 1380, 1398, 1448, 1459, 1460, 1462, 1507, 1507, 1524, 1563, 1623, 1646, 1732, 3027, 3041, 3059, 3077, 3131, 3165, 3175, 3193, 3196, 3210, 3217, 3649, 3864
Zero-point energy: 143.1 kcal/mol
Entropy at 298.15 K (vibrations below 60 cm^-1 counted as 60): 540.3 J/(mol K)
Rotational constants (GHz): 0.703, 0.270, 0.206

## COC(=O)C/N=C\CCO, C6H11NO3

21
C6H11NO3
H 1.564 -0.334 -0.289
O -1.416 2.267 -0.573
H 1.697 -3.071 1.043
H -2.083 4.012 0.178
C -1.669 3.093 0.572
N -0.797 -1.126 -1.391
O -0.640 0.706 0.828
C -0.883 1.077 -0.295
H 2.239 -1.818 -0.961
O 0.590 -1.656 1.959
C -0.589 0.300 -1.560
H -2.375 2.602 1.236
H -1.253 0.662 -2.340
H 2.606 -1.627 1.487
C 1.455 -1.416 -0.314
H -0.744 3.284 1.110
H 0.433 0.562 -1.852
C 1.650 -1.982 1.089
C 0.116 -1.829 -0.854
H 0.206 -0.815 1.683
H -0.108 -2.890 -0.757

Vibrational wavenumbers, cm⁻¹: 36, 81, 106, 127, 145, 164, 212, 237, 279, 331, 412, 425, 488, 534, 572, 633, 733, 824, 903, 912, 946, 995, 1019, 1039, 1070, 1126, 1140, 1186, 1217, 1218, 1245, 1263, 1266, 1354, 1380, 1390, 1420, 1459, 1475, 1481, 1498, 1500, 1507, 1532, 1721, 1783, 3014, 3021, 3037, 3066, 3070, 3098, 3119, 3130, 3155, 3188, 3747
Zero-point energy: 110.1 kcal/mol
Entropy at 298.15 K (vibrations below 60 cm^-1 counted as 60): 431.0 J/(mol K)
Rotational constants (GHz): 2.297, 0.800, 0.648

## C#CC[C@H]1C(=O)NC(=O)[C@H]1Cl, C7H6ClNO2

17
C7H6ClNO2
H 1.038 -0.967 1.874
O 2.411 -1.202 -0.438
H 0.877 1.053 0.485
O -0.435 1.089 -3.175
H -0.340 -1.679 1.053
C -1.563 0.577 2.979
C 0.430 0.113 0.144
C -0.022 0.562 -2.180
C 0.103 -0.735 1.365
Cl -1.949 -0.781 -0.944
H -1.214 1.412 -0.567
C 1.472 -0.525 -0.764
C -0.807 -0.034 2.266
N 1.168 -0.134 -2.058
C -0.703 0.488 -0.812
H -2.233 1.097 3.617
H 1.765 -0.335 -2.844

Vibrational wavenumbers, cm⁻¹: 49, 62, 112, 140, 208, 219, 233, 332, 356, 428, 467, 581, 601, 637, 646, 652, 666, 692, 727, 786, 870, 910, 942, 978, 1046, 1142, 1185, 1221, 1237, 1263, 1296, 1339, 1360, 1373, 1389, 1481, 1814, 1856, 2181, 3037, 3071, 3116, 3158, 3462, 3623
Zero-point energy: 75.7 kcal/mol
Entropy at 298.15 K (vibrations below 60 cm^-1 counted as 60): 422.0 J/(mol K)
Rotational constants (GHz): 1.305, 0.827, 0.601